Distorted molecules, computed positions (Å) and forces (eV/Å, ±0.009). Atoms in the order of the SMILES, hydrogens last

O=N[C@@H](CBr)C1CC1:

Energy above the relaxed shape: 0.20 eV

atom x y z Fx Fy Fz
O1 1.89 0.31 -1.95 0.23 0.15 -0.18
N2 1.46 -0.60 -1.30 -0.87 0.23 0.26
C3 0.05 -0.30 -0.73 1.78 0.20 -0.44
C4 -0.75 -1.54 -0.88 -1.42 0.01 -0.15
Br5 -1.17 -1.89 -2.76 0.06 0.02 0.11
C6 0.30 0.06 0.70 -0.45 -1.53 0.54
C7 0.69 1.42 1.07 0.53 0.10 0.50
C8 -0.69 0.98 1.38 0.53 -1.22 1.91
H9 -0.38 0.53 -1.28 0.01 0.06 -0.09
H10 -1.70 -1.38 -0.39 -0.03 -0.23 -0.10
H11 -0.30 -2.44 -0.52 0.47 -0.26 0.23
H12 0.72 -0.79 1.28 -0.32 0.69 -0.20
H13 0.84 2.09 0.27 0.09 0.82 -0.67
H14 1.39 1.52 1.88 0.15 0.09 0.18
H15 -0.95 0.74 2.45 0.26 0.44 -1.34
H16 -1.46 1.36 0.78 -1.01 0.42 -0.58

CC(=O)CCC(=O)O/N=C/C(F)(F)F:

Energy above the relaxed shape: 5.89 eV

atom x y z Fx Fy Fz
C1 0.09 3.31 2.24 -4.37 8.98 5.60
C2 0.13 2.58 1.15 0.63 -8.23 -5.73
O3 1.09 2.33 0.47 2.97 1.66 -1.24
C4 -0.91 1.57 0.80 -9.09 7.48 5.31
C5 -0.69 0.47 0.06 1.75 -4.80 -5.34
C6 0.01 -0.47 0.81 7.35 -5.16 7.79
O7 0.41 -0.45 2.01 -2.61 1.31 -3.86
O8 0.67 -1.74 0.30 -2.20 3.99 1.54
N9 0.30 -1.88 -0.98 -0.96 1.24 -0.51
C10 0.87 -2.88 -1.39 -0.67 -5.79 -4.76
C11 0.43 -3.40 -2.92 6.00 -4.24 6.84
F12 -0.18 -2.55 -3.44 -6.20 6.17 -4.57
F13 1.64 -3.40 -3.53 -0.02 -1.74 -0.49
F14 -0.24 -4.62 -2.96 1.57 1.82 -0.05
H15 -1.05 3.86 2.34 2.69 -1.30 -0.66
H16 0.74 4.17 2.33 0.51 -0.09 -0.53
H17 0.04 2.91 3.18 0.26 -2.06 1.83
H18 -1.57 1.22 1.78 1.67 1.10 -2.13
H19 -1.75 2.31 0.26 1.75 -1.93 1.08
H20 -0.12 0.57 -0.86 0.49 0.52 -0.31
H21 -1.42 -0.20 -0.35 -1.82 0.54 -0.18
H22 1.42 -3.65 -0.86 0.29 0.55 0.37

C[S@@](=O)[C@H]1C(=O)OC[C@H]1Br:

Energy above the relaxed shape: 1.43 eV

atom x y z Fx Fy Fz
C1 1.91 -1.75 -0.57 -0.06 2.47 -4.36
S2 0.11 -1.69 -0.78 3.57 5.39 -3.68
O3 -0.38 -2.62 0.11 -3.01 -4.52 4.43
C4 0.00 0.01 0.11 -1.95 -1.73 0.57
C5 0.38 1.26 -0.54 6.07 -1.11 -3.50
O6 1.40 1.30 -1.30 -3.49 0.77 2.12
O7 -0.35 2.27 -0.17 2.01 2.28 -1.86
C8 -1.25 1.91 0.75 -3.14 -3.26 1.46
C9 -1.44 0.33 0.48 0.57 2.00 -0.66
Br10 -2.68 0.04 -1.05 0.48 0.19 0.75
H11 2.34 -0.81 -1.16 -0.84 -2.00 1.24
H12 2.17 -1.68 0.42 0.51 -0.18 2.27
H13 2.22 -2.65 -1.09 0.24 -0.22 0.27
H14 0.53 -0.17 1.06 0.18 0.18 -0.17
H15 -2.18 2.40 0.53 -0.18 0.42 0.42
H16 -0.91 2.02 1.80 -0.01 0.31 -0.46
H17 -1.78 -0.17 1.32 -0.94 -0.99 1.16

C=CCOC(=O)/C=C\CC#N:

Energy above the relaxed shape: 8.62 eV

atom x y z Fx Fy Fz
C1 4.03 -0.77 -0.75 19.28 3.47 -3.16
C2 2.94 -0.90 -0.44 -22.18 -1.33 -0.19
C3 2.25 -0.45 0.71 0.93 -3.19 8.12
O4 1.33 0.54 0.88 -2.96 1.25 -3.10
C5 0.08 0.10 0.33 4.62 26.63 7.57
O6 -0.18 -0.86 0.06 -6.12 -24.43 -6.98
C7 -0.93 1.37 0.35 7.03 -0.85 0.53
C8 -2.15 1.28 0.09 -11.29 0.93 -1.69
C9 -3.10 -0.09 -0.29 4.05 3.80 4.09
C10 -4.46 0.15 -0.22 -5.28 0.07 0.88
N11 -5.65 0.26 -0.21 3.24 -0.06 -0.06
H12 4.47 -0.94 -1.73 0.06 -0.18 0.37
H13 4.71 -0.24 0.08 -0.83 -1.35 -1.83
H14 1.94 -1.09 -1.25 3.27 -0.31 1.52
H15 1.60 -1.46 1.29 2.57 2.20 -1.58
H16 3.00 -0.03 1.48 -0.37 -1.42 -0.81
H17 -0.43 2.33 0.43 -0.05 0.09 0.49
H18 -3.11 2.28 0.16 3.62 -2.69 -0.29
H19 -2.53 -0.73 0.32 -0.89 -1.40 1.13
H20 -2.85 -0.37 -1.19 1.29 -1.22 -5.00

N#Cc1ccc(/C=N/C(=O)CC(F)(F)F)cc1:

Energy above the relaxed shape: 5.44 eV

atom x y z Fx Fy Fz
N1 -0.52 -4.02 4.79 0.03 2.86 -2.29
C2 -0.44 -3.18 3.94 -0.15 -3.69 2.61
C3 -0.23 -2.48 2.73 2.43 2.18 -2.02
C4 0.45 -1.19 2.78 -0.63 1.63 -4.22
C5 0.70 -0.32 1.56 -4.22 -11.29 2.59
C6 0.20 -1.03 0.39 4.78 10.18 0.85
C7 0.41 -0.15 -0.82 -10.78 -24.38 -2.16
N8 0.82 0.84 -0.82 8.88 22.89 -1.37
C9 0.98 1.55 -2.08 0.60 -1.12 1.31
O10 1.61 1.06 -2.96 0.84 -0.95 -1.03
C11 0.45 2.89 -2.22 1.23 5.77 -1.09
C12 -1.03 2.99 -2.10 0.74 0.14 -3.49
F13 -1.54 2.03 -2.95 -0.36 0.44 1.10
F14 -1.30 2.77 -0.88 -2.13 -0.66 2.61
F15 -1.60 4.16 -2.50 0.77 -0.88 0.60
C16 -0.31 -2.17 0.30 -2.41 -8.65 0.64
C17 -0.39 -3.07 1.45 -2.13 1.66 0.30
H18 0.64 -0.67 3.66 0.32 0.30 2.09
H19 0.97 0.61 1.64 1.86 5.20 0.15
H20 0.01 -0.81 -1.84 0.90 1.68 1.95
H21 0.76 3.36 -3.28 -0.53 -1.39 2.43
H22 0.88 3.65 -1.39 -0.75 -1.87 -1.71
H23 -0.61 -2.52 -0.69 0.04 -0.10 0.44
H24 -0.99 -3.98 1.41 0.65 0.07 -0.28

C=C(CO/C=C\C(C)=O)B(O)O:

Energy above the relaxed shape: 8.52 eV

atom x y z Fx Fy Fz
C1 2.07 1.46 1.99 1.97 0.08 6.85
C2 0.96 1.24 1.45 -2.05 -0.64 -7.67
C3 1.21 1.16 -0.47 -1.45 0.02 7.55
O4 0.13 0.17 -0.66 3.04 2.17 1.14
C5 0.18 0.11 -1.94 -2.03 -7.53 -8.10
C6 -0.22 -1.15 -2.62 -2.22 2.01 5.18
C7 -1.12 -2.28 -1.92 1.63 -1.72 -15.71
C8 -1.11 -2.53 -0.68 2.43 0.09 13.71
O9 -1.60 -3.21 -2.79 1.61 4.47 3.64
B10 -0.46 1.24 1.92 -4.91 2.56 3.93
O11 -0.53 1.95 3.26 8.30 -0.72 -8.15
O12 -1.78 0.96 1.33 4.72 -0.67 -0.88
H13 2.99 1.34 1.49 1.23 0.40 -0.16
H14 1.94 1.52 3.20 1.18 0.11 -2.92
H15 0.76 2.10 -0.70 0.36 0.88 -0.85
H16 2.32 1.00 -0.48 -1.55 -0.67 -0.99
H17 0.73 0.68 -2.71 -0.17 0.87 1.50
H18 -0.44 -1.19 -3.64 0.34 0.23 -1.90
H19 -1.45 -3.43 -0.23 0.07 -1.12 -0.54
H20 -1.74 -1.85 -0.18 -1.58 1.39 0.59
H21 -0.18 -2.06 0.08 -1.80 -1.63 -2.70
H22 -1.22 1.83 3.73 -8.06 -1.32 4.88
H23 -1.49 0.56 0.44 -1.04 0.73 1.60

CSC=C=COC(C)=O:

Energy above the relaxed shape: 4.43 eV

atom x y z Fx Fy Fz
C1 2.40 -1.81 -0.67 -3.06 -3.36 -3.67
S2 1.11 -3.05 -1.34 7.42 -3.87 0.81
C3 -0.16 -2.19 -1.43 -8.17 0.54 -2.41
C4 -0.50 -1.01 -1.14 -0.18 5.97 0.96
C5 -0.58 0.32 -0.87 0.19 -4.71 1.73
O6 -0.73 0.66 0.44 -2.03 1.71 2.45
C7 -1.08 2.15 0.81 7.36 -2.64 -13.11
C8 -1.32 2.22 2.11 -7.14 5.08 2.42
O9 -0.63 2.83 -0.17 -3.27 -0.43 4.79
H10 3.27 -2.27 -0.64 3.63 -2.07 0.55
H11 1.99 -1.47 0.14 -1.96 1.96 5.37
H12 2.38 -1.10 -1.37 0.20 2.94 -2.74
H13 -1.11 -2.72 -1.93 2.01 0.29 1.03
H14 -0.45 1.08 -1.52 0.34 2.17 -2.16
H15 -0.75 1.70 2.69 3.74 -2.97 3.22
H16 -1.40 3.31 2.33 0.21 -0.98 0.45
H17 -2.35 1.79 2.21 0.71 0.38 0.31

COCCCc1cccs1:

Energy above the relaxed shape: 9.52 eV

atom x y z Fx Fy Fz
C1 -1.06 -1.81 1.95 -1.73 -1.58 -5.73
O2 0.13 -0.96 1.90 -1.52 -2.92 -5.60
C3 0.55 -1.38 0.39 -5.97 -7.76 3.01
C4 1.68 -0.77 0.01 4.30 1.08 10.52
C5 1.54 0.62 0.21 -1.92 4.31 -1.52
C6 0.40 1.18 -0.73 0.91 0.85 1.53
C7 -0.88 1.61 -0.39 3.24 -2.19 5.63
C8 -1.57 1.88 -1.45 -6.12 2.53 -6.86
C9 -0.96 1.90 -2.80 7.63 -2.96 22.44
S10 0.57 1.47 -2.36 2.93 -1.02 -2.34
H11 -2.20 -1.52 1.30 3.85 -0.41 1.23
H12 -1.29 -1.63 2.83 -2.97 1.68 8.31
H13 -1.12 -3.02 1.99 1.43 2.42 -0.98
H14 -0.29 -1.40 -0.43 0.92 0.87 2.05
H15 0.54 -2.72 0.67 0.76 3.82 -1.31
H16 2.11 -0.91 -0.77 4.17 -2.52 -9.79
H17 2.66 -1.09 0.83 -2.68 0.60 -1.96
H18 2.43 1.19 0.14 1.17 0.44 -0.89
H19 1.27 0.84 1.20 -1.00 0.25 1.44
H20 -1.18 1.60 0.72 0.05 0.04 -1.99
H21 -2.67 2.10 -1.41 1.13 -0.09 0.06
H22 -1.34 2.01 -3.53 -8.57 2.58 -17.25